Electron affinities of radicals, calculated (isolated molecules, 298.15 K, ±0.5 kcal/mol)

radical,anion,electron affinity (kcal/mol)
[NH]C(=O)N1CCCC1=O,[NH-]C(=O)N1CCCC1=O,68.8
NC(=O)N1CC[CH]C1=O,NC(=O)N1CC[CH-]C1=O,48.1
[NH]C1CC(=O)N(S)C1,[NH-]C1CC(=O)N(S)C1,34.7
NC1[CH]C(=O)N(S)C1,NC1[CH-]C(=O)N(S)C1,47.2
NC1CC(=O)N([S])C1,NC1CC(=O)N([S-])C1,49.3